## Bonds broken and formed (calculated, isolated molecules, 298.15 K, bond dissociation enthalpies in kcal/mol, ±0.5 kcal/mol)

CC(=O)c1ncccc1Br + hydrogen fluoride, F -> Fc1ncccc1Br + acetaldehyde, CC=O; broken C-C in CC(=O)c1ncccc1Br 89.7, F-H in hydrogen fluoride, F 136.3; formed C-F in Fc1ncccc1Br 125.2, C-H in acetaldehyde, CC=O 89.1; ΔH 226.0 - 214.3 = 11.7 kcal/mol

CC(=O)c1ncccc1C + chlorine, ClCl -> chloromethane, CCl + CC(=O)c1ncccc1Cl; broken C-C in CC(=O)c1ncccc1C 104.2, Cl-Cl in chlorine, ClCl 57.8; formed C-Cl in chloromethane, CCl 83.6, C-Cl in CC(=O)c1ncccc1Cl 92.9; ΔH 162.0 - 176.5 = -14.5 kcal/mol

CC(=O)c1ncccc1C1CC1 + methane, C -> acetone, CC(C)=O + 3-cyclopropylpyridine, c1cncc(C2CC2)c1; broken C-C in CC(=O)c1ncccc1C1CC1 89.7, C-H in methane, C 104.7; formed C-C in acetone, CC(C)=O 84.2, C-H in 3-cyclopropylpyridine, c1cncc(C2CC2)c1 106.0; ΔH 194.4 - 190.2 = 4.2 kcal/mol